## Calculated proton affinities of O=C1CCCN1c1ccccc1 (isolated molecules, 298.15 K, from a machine-learned potential, ±2 kJ/mol)

{"ion_formed": "[OH+]=C1CCCN1c1ccccc1", "atom": "O", "proton_affinity_kj_per_mol": 915}